# Heats of reaction, calculated (gas phase, 298.15 K, machine-learned potential, ±0.02 eV)

reaction: ΔH (eV), Gibbs energy of reaction (eV)
C#Cc1nc(CC)no1 + ClCl (chlorine) → C#Cc1nc(CCCl)no1 + Cl (hydrogen chloride): -1.194, -1.161
C#Cc1nc(CC)no1 + C (methane) → C#C (acetylene) + CCc1noc(C)n1: -0.012, -0.039
C#Cc1nc(CC)no1 + [H][H] (hydrogen) → C=Cc1nc(CC)no1: -2.056, -1.669
COC1=CC1 + O (water) → COC1CC1O: -1.322, -0.817
COC1=CC1 + [H][H] (hydrogen) → COC1CC1 (methoxycyclopropane): -2.227, -1.820
COC1=CC1 + Br (hydrogen bromide) → COC1(Br)CC1: -1.748, -1.249
COC1=CC1 + O (water) → COC1(O)CC1: -1.684, -1.160
C[N+]([O-])=CCC#N + C (methane) → CC#N (acetonitrile) + CC=[N+](C)[O-]: -0.091, -0.144
C[N+]([O-])=CCC#N + ClCl (chlorine) → C[N+]([O-])=CC(Cl)C#N + Cl (hydrogen chloride): -1.001, -0.981
C[N+]([O-])=CCC#N + ClCl (chlorine) → N#CCC=[N+]([O-])CCl + Cl (hydrogen chloride): -1.140, -1.122
C[N+]([O-])=CCC#N + O (water) → C[N+]([O-])=CCC(N)=O: -1.063, -0.537
Cc1noc(S)n1 + ClCl (chlorine) → Sc1nc(CCl)no1 + Cl (hydrogen chloride): -1.010, -0.994
C=C(C)NC(=O)O + O (water) → CC(CO)NC(=O)O: -0.299, 0.200
C=C(C)NC(=O)O + CN (methylamine) → C=C(C)NC(=O)NC + O (water): -0.155, -0.121
C=C(C)NC(=O)O + BrBr (bromine) → CC(Br)(CBr)NC(=O)O: -1.138, -0.625
C=C(C)NC(=O)O + O (water) → C=C(C)N + O=C(O)O: 0.220, 0.190
CSSCCC(C)=O + CO (methanol) → COC(C)(O)CCSSC: -0.323, 0.266
CSSCCC(C)=O + [H][H] (hydrogen) → CC(=O)CCS + CS (methanethiol): -0.164, -0.353
CSSCCC(C)=O + C (methane) → CC (ethane) + CSSCCC=O: 0.489, 0.415
CSSCCC(C)=O + [H][H] (hydrogen) → CSSCCC(C)O: -0.557, -0.199
CN(CS)C(=O)CC=O + C#N (hydrogen cyanide) → CN(CS)C(=O)CC(O)C#N: -0.724, -0.210
CN(CS)C(=O)CC=O + ClCl (chlorine) → O=CCC(=O)N(CS)CCl + Cl (hydrogen chloride): -1.271, -1.250
CN(CS)C(=O)CC=O + ClCl (chlorine) → CN(C(=O)CC=O)C(S)Cl + Cl (hydrogen chloride): -1.131, -1.103
CN(CS)C(=O)CC=O + NO (hydroxylamine) → CN(CS)C(=O)CC=NO + O (water): -0.599, -0.514
[N-]=[N+]=NC=CCN + Br (hydrogen bromide) → [N-]=[N+]=NC(Br)CCN: -0.706, -0.226
[N-]=[N+]=NC=CCN + [H][H] (hydrogen) → [N-]=[N+]=NCCCN: -1.176, -0.787
[N-]=[N+]=NC=CCN + ClCl (chlorine) → [N-]=[N+]=NC=CC(N)Cl + Cl (hydrogen chloride): -1.508, -1.466
[N-]=[N+]=NC=CCN + Cl (hydrogen chloride) → [N-]=[N+]=NC(Cl)CCN: -0.628, -0.151
COCC(F)(F)F + ClCl (chlorine) → FC(F)(F)COCCl + Cl (hydrogen chloride): -1.357, -1.319
COCC(F)(F)F + ClCl (chlorine) → COC(Cl)C(F)(F)F + Cl (hydrogen chloride): -1.266, -1.227
COCC(F)(F)F + C (methane) → CC(F)(F)F + COC (dimethyl ether): 0.004, -0.023
COCC(F)(F)F + C (methane) → CCOC + FC(F)F (fluoroform): 0.225, 0.164
CC=CC1CCC1 + [H][H] (hydrogen) → CC=CCCCC: -1.456, -1.159
CC=CC1CCC1 + C (methane) → C=CC1CCC1 (vinylcyclobutane) + CC (ethane): 0.223, 0.198
CC=CC1CCC1 + ClCl (chlorine) → CC=CC1(Cl)CCC1 + Cl (hydrogen chloride): -1.397, -1.364
CC=CC1CCC1 + Br (hydrogen bromide) → CC(Br)CC1CCC1: -0.765, -0.281
CC(=O)c1cc(S)no1 + NO (hydroxylamine) → CC(=NO)c1cc(S)no1 + O (water): -0.522, -0.431
CC(=O)c1cc(S)no1 + ClCl (chlorine) → CC(=O)c1onc(S)c1Cl + Cl (hydrogen chloride): -1.016, -0.996
CC(=O)c1cc(S)no1 + O (water) → CC(O)(O)c1cc(S)no1: -0.163, 0.354
CC(=O)c1cc(S)no1 + C (methane) → CC (ethane) + O=Cc1cc(S)no1: 0.483, 0.462
Cc1ncc(N)cn1 + O[N+](=O)[O-] (nitric acid) → Cc1ncc(N)c([N+](=O)[O-])n1 + O (water): -1.298, -1.226
Cc1ncc(N)cn1 + ClCl (chlorine) → Nc1cnc(CCl)nc1 + Cl (hydrogen chloride): -1.134, -1.095
Cc1ncc(N)cn1 + ClCl (chlorine) → Cc1ncc(N)c(Cl)n1 + Cl (hydrogen chloride): -1.416, -1.384